Bond strengths, computed (gas phase, 298.15 K, ±2 kJ/mol):

**FC(F)(F)c1ccc(-c2cccnc2)cc1**

bond: radicals formed | bond dissociation enthalpy (kJ/mol)
- C-C: FC(F)(F)c1cc[c]cc1 + [c]1cccnc1 | 496
- C-F: [F] + F[C](F)c1ccc(-c2cccnc2)cc1 | 495
- C-H: FC(F)(F)c1[c]cc(-c2cccnc2)cc1 + [H] | 478
- C-H: FC(F)(F)c1ccc(-c2c[c]cnc2)cc1 + [H] | 474
- C-H: FC(F)(F)c1c[c]c(-c2cccnc2)cc1 + [H] | 474
- C-H: FC(F)(F)c1ccc(-c2[c]ccnc2)cc1 + [H] | 469
- C-C: F[C](F)F + [c]1ccc(-c2cccnc2)cc1 | 463
- C-H: FC(F)(F)c1ccc(-c2cc[c]nc2)cc1 + [H] | 451
- C-H: FC(F)(F)c1ccc(-c2[c]nccc2)cc1 + [H] | 446

**FC(F)(F)c1cccnc1**

- C-F: [F] + F[C](F)c1cccnc1 | 498
- C-H: FC(F)(F)c1c[c]cnc1 + [H] | 476
- C-H: FC(F)(F)c1[c]ccnc1 + [H] | 475
- C-C: F[C](F)F + [c]1cccnc1 | 459
- C-H: FC(F)(F)c1[c]nccc1 + [H] | 452
- C-H: FC(F)(F)c1cc[c]nc1 + [H] | 451